Cube of single atoms of Si, Si19, calculated

Start (Å):
Si (0.08, -0.04, -0.05); Si (2.20, 0.04, 0.01); Si (4.64, 0.09, -0.06); Si (4.86, 2.06, -0.02); Si (4.89, 4.33, -0.06); Si (3.03, 4.90, 0.03); Si (0.79, 4.78, -0.05); Si (-0.04, 3.39, 0.10); Si (-0.04, -0.07, 3.53); Si (3.44, -0.06, 4.80); Si (4.84, 0.86, 4.92); Si (4.77, 3.10, 4.79); Si (4.43, 4.81, 4.82); Si (2.03, 4.89, 4.98); Si (0.09, 4.61, 4.87); Si (-0.09, 2.32, 4.94); Si (4.99, -0.12, 2.47); Si (4.91, 4.95, 2.47); Si (-0.09, 4.90, 2.49)

Relaxed: Si19
Energy released: 32.3 eV, ±2%

* * *

Spring of single atoms of Mg, Mg25

Start (Å):
Mg 3.39 -0.03 -0.02
Mg 2.59 1.92 0.46
Mg 0.80 3.04 0.94
Mg -1.26 2.97 1.29
Mg -2.71 1.73 1.73
Mg -3.12 -0.22 2.17
Mg -2.37 -2.26 2.72
Mg -0.65 -3.31 3.06
Mg 1.33 -2.96 3.56
Mg 2.88 -1.53 3.99
Mg 3.20 0.64 4.40
Mg 2.29 2.43 4.81
Mg 0.36 3.23 5.32
Mg -1.70 2.76 5.70
Mg -2.96 1.17 6.22
Mg -3.17 -0.82 6.56
Mg -1.93 -2.53 7.02
Mg -0.11 -3.30 7.55
Mg 1.94 -2.51 7.86
Mg 3.01 -1.01 8.44
Mg 3.07 1.08 8.75
Mg 1.80 2.82 9.20
Mg -0.24 3.23 9.77
Mg -2.17 2.47 10.25
Mg -3.26 0.65 10.58

Relaxed: Mg25
Energy released: 54.0 eV, ±2%

Relaxed positions (Å):
Mg (1.66, 0.86, 8.66); Mg (2.36, -0.40, 2.84); Mg (0.85, 2.01, 1.96); Mg (-2.16, 2.25, 2.73); Mg (-4.57, 1.59, 4.57); Mg (-3.73, -0.34, 2.54); Mg (-2.36, -2.64, 3.65); Mg (-0.64, -0.56, 2.06); Mg (0.44, -2.25, 4.33); Mg (3.29, -2.40, 5.08); Mg (4.81, 0.09, 4.78); Mg (3.02, 2.44, 4.15); Mg (0.07, 3.04, 4.63); Mg (-2.67, 3.60, 5.54); Mg (-3.52, 1.36, 7.33); Mg (-3.92, -1.19, 5.79); Mg (-1.51, -3.05, 6.49); Mg (1.44, 0.38, 5.72); Mg (1.23, -2.18, 7.41); Mg (3.98, -0.88, 7.56); Mg (4.34, 1.99, 7.01); Mg (1.86, 3.48, 6.95); Mg (-0.78, 2.54, 7.67); Mg (-1.13, -0.41, 7.89); Mg (-1.39, 0.33, 4.98)

Heated to 2200 K, 1.5 ps at each temperature: Mg19 and 6 Mg